Calculated isomers of C15H11N (isolated molecules, 298.15 K, ±3 kJ/mol)

| isomer | ΔH relative to the lowest isomer listed (kJ/mol) |
| --- | --- |
| c1ccc(-c2ccc3ccccc3n2)cc1 | 0.0 |
| N#Cc1ccc(/C=C/c2ccccc2)cc1 | 84.8 |
| N#Cc1cccc(/C=C/c2ccccc2)c1 | 86.1 |
| C=Cc1cccc(-c2ccc(C#N)cc2)c1 | 88.2 |
| C#C[C@H]1C=C[C@@H](c2ccc(C#N)cc2)C=C1 | 312.1 |